Calculated bonds broken and formed (isolated molecules, 298.15 K, bond dissociation enthalpies in kJ/mol, ±2 kJ/mol)

Nc1ccccc1C(F)(F)F + OO (hydrogen peroxide) → NO (hydroxylamine) + Oc1ccccc1C(F)(F)F: ΔH -80.2 kJ/mol
  broken: N-C in Nc1ccccc1C(F)(F)F 442.5, O-O in OO (hydrogen peroxide) 209.5
  formed: N-O in NO (hydroxylamine) 265.9, C-O in Oc1ccccc1C(F)(F)F 466.3